# Dissociation curves of N/C=C/C=C/N and CC(N)=O (acetamide), C···H (calculated, isolated molecules, molecules kept rigid in the shapes that they have in contact, zero with the same shapes far apart, ±0.1 kcal/mol)

{"distance_angstrom": 1.93, "interaction_energy_kcal_per_mol": -4.5}
{"distance_angstrom": 2.13, "interaction_energy_kcal_per_mol": -7.5}
{"distance_angstrom": 2.33, "interaction_energy_kcal_per_mol": -8.2}
{"distance_angstrom": 2.53, "interaction_energy_kcal_per_mol": -7.8}
{"distance_angstrom": 2.73, "interaction_energy_kcal_per_mol": -7.0}
{"distance_angstrom": 3.03, "interaction_energy_kcal_per_mol": -5.5}
{"distance_angstrom": 3.33, "interaction_energy_kcal_per_mol": -4.2}
{"distance_angstrom": 3.83, "interaction_energy_kcal_per_mol": -2.6}
{"distance_angstrom": 4.33, "interaction_energy_kcal_per_mol": -1.7}
{"distance_angstrom": 5.33, "interaction_energy_kcal_per_mol": -0.7}
{"distance_angstrom": 6.33, "interaction_energy_kcal_per_mol": -0.4}
{"distance_angstrom": 8.33, "interaction_energy_kcal_per_mol": -0.1}